# Isomers (calculated, isolated molecules, 298.15 K)

## C7H12N4OSi (±0.2 kcal/mol)

| isomer | relative enthalpy (kcal/mol) |
| --- | --- |
| C[Si](C)(C)/C(=N\O)c1cnncn1 | 0.0 |
| C[Si](C)(C)/C(=N/O)c1cnncn1 | 0.6 |

## C12H18BrN3O (±0.3 kcal/mol)

| isomer | relative enthalpy (kcal/mol) |
| --- | --- |
| Cc1c(Br)nnn1CO[C@H]1CC[C@@H]2CCC[C@@H]21 | 0.0 |
| Cc1c(Br)nnn1CO[C@H]1CC[C@H]2CCC[C@H]21 | 0.6 |
| Cc1c(Br)nnn1CO[C@H]1CC[C@H]2CCC[C@@H]21 | 8.9 |
| Cc1c(Br)nnn1CO[C@H]1CC[C@@H]2CCC[C@H]21 | 9.4 |

## C15H20N2O5 (±0.3 kcal/mol)

| isomer | relative enthalpy (kcal/mol) |
| --- | --- |
| CC(=O)Nc1ccc(C[C@H]2C[C@H]3NC[C@@H](C(=O)O)[C@H]3CO2)o1 | 0.0 |
| CC(=O)Nc1ccc(C[C@H]2C[C@H]3NC[C@@H](C(=O)O)[C@@H]3CO2)o1 | 1.2 |
| CC(=O)Nc1ccc(C[C@H]2C[C@H]3NC[C@H](C(=O)O)[C@@H]3CO2)o1 | 1.3 |
| CC(=O)Nc1ccc(C[C@H]2C[C@H]3NC[C@H](C(=O)O)[C@H]3CO2)o1 | 1.3 |

## C11H14O2 (±0.6 kcal/mol)

| isomer | relative enthalpy (kcal/mol) |
| --- | --- |
| CC(C)(CC(=O)O)c1ccccc1 | 0.0 |
| CC(C)OC(=O)Cc1ccccc1 | 4.9 |
| Cc1ccc(/C=C/[C@H](O)CO)cc1 | 29.9 |
| OCC/C=C/COc1ccccc1 | 43.3 |
| COCOc1cccc(C2CC2)c1 | 53.6 |

## C12H16N2OS (±0.3 kcal/mol)

| isomer | relative enthalpy (kcal/mol) |
| --- | --- |
| C=C[C@H](N/C=C\[S@@](C)=O)c1ccc(N)cc1 | 0.0 |
| C=C[C@H](N/C=C\[S@](C)=O)c1ccc(N)cc1 | 0.4 |
| C=C[C@H](N/C=C/[S@@](C)=O)c1ccc(N)cc1 | 1.7 |
| C=C[C@H](N/C=C/[S@](C)=O)c1ccc(N)cc1 | 1.9 |

## C9H12F3N3O2 (±0.7 kcal/mol)

| isomer | relative enthalpy (kcal/mol) |
| --- | --- |
| CCCCOc1nc(C(F)(F)F)nc(N)c1O | 0.0 |
| Nc1nccc(NCCCO)c1OC(F)(F)F | 8.0 |
| CC(F)(F)c1cnc(O[C@](O)(CN)CF)cn1 | 20.4 |
| COC(=O)C(F)(F)c1nn(C(C)C)c(N)c1F | 35.9 |
| FC(F)(F)O[C@@H]1CC[C@H](Cc2nnno2)CC1 | 42.4 |
| C#C[C@]1([C@H](O)/C=N/O)CCN[C@@H](C(F)(F)F)N1 | 90.9 |

## C13H15ClF2N4O2S (±0.3 kcal/mol)

| isomer | relative enthalpy (kcal/mol) |
| --- | --- |
| COCSc1c(/C(=C\C#N)C(C)C)nn(C(F)(F)C(N)=O)c1Cl | 0.0 |
| COCSc1c(/C(=C/C#N)C(C)C)nn(C(F)(F)C(N)=O)c1Cl | 1.4 |

## C3H3BrN2O (±0.3 kcal/mol)

| isomer | relative enthalpy (kcal/mol) |
| --- | --- |
| Oc1nc(Br)c[nH]1 | 0.0 |
| [N-]=[N+]=CC(=O)CBr | 34.0 |
| Nc1cc(Br)on1 | 34.1 |